# Bonds broken and formed (calculated, gas phase, 298.15 K, bond dissociation enthalpies in kcal/mol, ±0.7 kcal/mol)

Cc1ccc(C2CC2Cc2ccccc2)cc1 + ClCl → Cc1ccc(C2CC2Cl)cc1 + ClCc1ccccc1
Broken: C-C in Cc1ccc(C2CC2Cc2ccccc2)cc1 86.2, Cl-Cl in ClCl 57.8
Formed: C-Cl in Cc1ccc(C2CC2Cl)cc1 90.6, C-Cl in ClCc1ccccc1 71.6
ΔH = 144.0 - 162.2 = -18.2 kcal/mol

Cc1ccc(C2CC2c2ccc(N)cc2)cc1 + C → Cc1ccc(N)cc1 + Cc1ccc(C2CC2)cc1
Broken: C-C in Cc1ccc(C2CC2c2ccc(N)cc2)cc1 112.9, C-H in C 104.7
Formed: C-C in Cc1ccc(N)cc1 103.5, C-H in Cc1ccc(C2CC2)cc1 108.1
ΔH = 217.6 - 211.6 = 6.0 kcal/mol

ClC1CC1C1CC1 + Br → ClC1CC1Br + C1CC1
Broken: C-C in ClC1CC1C1CC1 107.0, Br-H in Br 87.2
Formed: C-Br in ClC1CC1Br 76.0, C-H in C1CC1 108.7
ΔH = 194.2 - 184.7 = 9.5 kcal/mol